## Vibrations, computed (gas phase, harmonic)

### O=C[C@H]1C[C@H]2[C@H](CSc3cnco3)C[C@H]21, C11H13NO2S

Vibrational wavenumbers, cm⁻¹: 17, 28, 38, 60, 73, 105, 146, 192, 221, 276, 293, 313, 373, 406, 450, 496, 602, 656, 659, 668, 716, 758, 775, 809, 841, 855, 870, 884, 910, 924, 928, 952, 960, 983, 1007, 1038, 1068, 1090, 1104, 1121, 1129, 1134, 1140, 1155, 1162, 1200, 1226, 1234, 1249, 1262, 1264, 1269, 1289, 1306, 1315, 1332, 1365, 1385, 1416, 1466, 1485, 1493, 1521, 1589, 1770, 2911, 3041, 3060, 3061, 3065, 3075, 3101, 3103, 3113, 3123, 3138, 3277, 3281
Zero-point energy: 587 kJ/mol
Entropy at 298.15 K (vibrations below 60 cm^-1 counted as 60): 501.5 J/(mol K)
Rotational constants (GHz): 1.058, 0.277, 0.250

### O=C[C@H]1C[C@H]2[C@@H](CSc3cnco3)C[C@@H]21, C11H13NO2S

Vibrational wavenumbers, cm⁻¹: 20, 52, 64, 69, 94, 124, 178, 200, 232, 282, 308, 328, 334, 393, 428, 493, 542, 643, 655, 660, 688, 701, 736, 811, 823, 853, 854, 867, 915, 925, 942, 952, 959, 974, 1021, 1047, 1078, 1089, 1105, 1107, 1127, 1134, 1152, 1156, 1172, 1196, 1201, 1221, 1224, 1236, 1249, 1278, 1302, 1332, 1347, 1374, 1408, 1421, 1433, 1468, 1485, 1490, 1520, 1588, 1767, 2918, 3009, 3032, 3056, 3063, 3079, 3086, 3086, 3112, 3133, 3156, 3277, 3281
Zero-point energy: 587 kJ/mol
Entropy at 298.15 K (vibrations below 60 cm^-1 counted as 60): 494.0 J/(mol K)
Rotational constants (GHz): 0.724, 0.459, 0.327

### O=C[C@H]1C[C@@H]2[C@H](CSc3cnco3)C[C@H]21, C11H13NO2S

Vibrational wavenumbers, cm⁻¹: 24, 57, 64, 84, 92, 108, 175, 213, 238, 264, 308, 329, 372, 391, 456, 494, 543, 631, 649, 656, 665, 730, 772, 799, 817, 835, 851, 868, 916, 924, 930, 958, 959, 987, 1014, 1033, 1073, 1088, 1105, 1109, 1119, 1132, 1139, 1155, 1173, 1192, 1216, 1224, 1230, 1236, 1249, 1278, 1308, 1332, 1339, 1373, 1411, 1424, 1440, 1467, 1471, 1485, 1520, 1589, 1768, 2923, 3035, 3049, 3056, 3063, 3072, 3081, 3083, 3112, 3133, 3154, 3277, 3281
Zero-point energy: 587 kJ/mol
Entropy at 298.15 K (vibrations below 60 cm^-1 counted as 60): 493.0 J/(mol K)
Rotational constants (GHz): 0.833, 0.403, 0.310

### O=C(O)[C@H]1C[C@@H](C(F)(F)F)CO1, C6H7F3O3

Vibrational wavenumbers, cm⁻¹: 31, 63, 65, 155, 190, 230, 268, 323, 348, 409, 443, 517, 566, 581, 607, 647, 687, 713, 775, 810, 855, 970, 980, 994, 1015, 1069, 1099, 1141, 1157, 1185, 1212, 1222, 1261, 1268, 1302, 1318, 1328, 1334, 1391, 1415, 1436, 1506, 1529, 1835, 3065, 3096, 3106, 3111, 3150, 3153, 3772
Zero-point energy: 363 kJ/mol
Entropy at 298.15 K (vibrations below 60 cm^-1 counted as 60): 428.2 J/(mol K)
Rotational constants (GHz): 1.538, 0.702, 0.640